Effects of one substituent, computed (isolated molecules, 298.15 K, machine-learned potential, ±2 kJ/mol)

Addition of methanol to the carbonyl group with CO:

| substituent | molecule | product | reaction enthalpy (kJ/mol) |
| --- | --- | --- | --- |
| dimethylphosphino | CP(C)CC(=O)Cc1ccco1 | COC(O)(Cc1ccco1)CP(C)C | -39.4 |
| phenoxy | O=C(COc1ccccc1)Cc1ccco1 | COC(O)(COc1ccccc1)Cc1ccco1 | -48.3 |
| hydroxy | O=C(CO)Cc1ccco1 | COC(O)(CO)Cc1ccco1 | -44.9 |
| trifluoromethyl | O=C(Cc1ccco1)CC(F)(F)F | COC(O)(Cc1ccco1)CC(F)(F)F | -45.0 |
| H | CC(=O)Cc1ccco1 | COC(C)(O)Cc1ccco1 | -42.2 |
| methyl | CCC(=O)Cc1ccco1 | CCC(O)(Cc1ccco1)OC | -39.8 |

Bond dissociation enthalpy:

| substituent | molecule | product | bond dissociation enthalpy (kJ/mol) |
| --- | --- | --- | --- |
| formyl | CC(=O)NC(Br)CCC=O | CC(=O)NC(Br)C[CH]C=O + [H] | 381.0 |
| fluoro | CC(=O)NC(Br)CCF | CC(=O)NC(Br)C[CH]F + [H] | 421.4 |
| H | CCC(Br)NC(C)=O | [CH2]CC(Br)NC(C)=O + [H] | 424.0 |
| vinyl | C=CCCC(Br)NC(C)=O | C=C[CH]CC(Br)NC(C)=O + [H] | 362.1 |
| amino | CC(=O)NC(Br)CCN | CC(=O)NC(Br)C[CH]N + [H] | 393.5 |
| isopropenyl | C=C(C)CCC(Br)NC(C)=O | C=C(C)[CH]CC(Br)NC(C)=O + [H] | 358.9 |

| substituent | molecule | product | bond dissociation enthalpy (kJ/mol) |
| --- | --- | --- | --- |
| chloro | CC(C)C(O)C(=O)OCCl | CC(C)[CH]O + O=[C]OCCl | 378.1 |
| acetoxy | CC(=O)OCOC(=O)C(O)C(C)C | CC(=O)OCO[C]=O + CC(C)[CH]O | 381.7 |
| acetyl | CC(=O)COC(=O)C(O)C(C)C | CC(=O)CO[C]=O + CC(C)[CH]O | 389.3 |
| bromo | CC(C)C(O)C(=O)OCBr | CC(C)[CH]O + O=[C]OCBr | 386.1 |
| methyl | CCOC(=O)C(O)C(C)C | CCO[C]=O + CC(C)[CH]O | 381.2 |
| tert-butyl | CC(C)C(O)C(=O)OCC(C)(C)C | CC(C)[CH]O + CC(C)(C)CO[C]=O | 382.6 |
| cyano | CC(C)C(O)C(=O)OCC#N | CC(C)[CH]O + N#CCO[C]=O | 388.6 |
| isopropyl | CC(C)COC(=O)C(O)C(C)C | CC(C)CO[C]=O + CC(C)[CH]O | 383.1 |
| methylsulfonyl | CC(C)C(O)C(=O)OCS(C)(=O)=O | CC(C)[CH]O + CS(=O)(=O)CO[C]=O | 387.0 |
| acetamido | CC(=O)NCOC(=O)C(O)C(C)C | CC(=O)NCO[C]=O + CC(C)[CH]O | 385.4 |
| methoxycarbonyl | COC(=O)COC(=O)C(O)C(C)C | COC(=O)CO[C]=O + CC(C)[CH]O | 389.5 |
| methoxy | COCOC(=O)C(O)C(C)C | COCO[C]=O + CC(C)[CH]O | 378.7 |
| formyl | CC(C)C(O)C(=O)OCC=O | CC(C)[CH]O + O=[C]OCC=O | 389.5 |
| benzyl | CC(C)C(O)C(=O)OCCc1ccccc1 | CC(C)[CH]O + O=[C]OCCc1ccccc1 | 386.8 |
| ethyl | CCCOC(=O)C(O)C(C)C | CCCO[C]=O + CC(C)[CH]O | 382.0 |
| nitro | CC(C)C(O)C(=O)OC[N+](=O)[O-] | CC(C)[CH]O + O=[C]OC[N+](=O)[O-] | 394.4 |
| cyclopropyl | CC(C)C(O)C(=O)OCC1CC1 | CC(C)[CH]O + O=[C]OCC1CC1 | 382.8 |
| dimethylamino | CC(C)C(O)C(=O)OCN(C)C | CC(C)[CH]O + CN(C)CO[C]=O | 375.6 |
| fluoro | CC(C)C(O)C(=O)OCF | CC(C)[CH]O + O=[C]OCF | 381.1 |
| hydroxymethyl | CC(C)C(O)C(=O)OCCO | CC(C)[CH]O + O=[C]OCCO | 380.2 |